# Geometry and vibrations of CP(C)(=O)CCC#N, C5H10NOP (calculated, gas phase, Å, at the energy minimum)

Vibrational wavenumbers, cm⁻¹: 39, 94, 165, 171, 177, 206, 248, 270, 292, 349, 367, 411, 564, 645, 724, 745, 762, 853, 869, 903, 936, 956, 964, 1050, 1172, 1228, 1248, 1326, 1329, 1342, 1368, 1449, 1458, 1462, 1466, 1477, 1480, 2297, 3044, 3046, 3052, 3066, 3108, 3117, 3135, 3138, 3144, 3153
Zero-point energy: 382 kJ/mol
Entropy at 298.15 K (vibrations below 60 cm^-1 counted as 60): 408.7 J/(mol K)
Rotational constants (GHz): 2.947, 1.134, 1.037

18
CP(C)(=O)CCC#N
C -0.065 0.800 -1.615
P -0.787 -0.194 -0.302
C -1.027 -1.820 -1.035
O -1.996 0.389 0.314
C 0.522 -0.469 0.933
C 0.656 0.713 1.901
C 1.317 1.862 1.282
N 1.847 2.748 0.762
H 0.195 1.785 -1.233
H -0.810 0.913 -2.401
H 0.827 0.328 -2.025
H -1.725 -1.732 -1.866
H -0.088 -2.236 -1.397
H -1.457 -2.484 -0.288
H 0.213 -1.346 1.505
H 1.473 -0.701 0.454
H 1.238 0.423 2.775
H -0.334 1.021 2.237